Proton affinities (calculated, isolated molecules, 298.15 K, machine-learned potential, ±0.4 kcal/mol):

CC(N)CS

ion formed: atom, proton affinity (kcal/mol)
CC([NH3+])CS: N, 219.9

CC(N)C[N+](=O)[O-]

CC([NH3+])C[N+](=O)[O-]: N, 214.8

CC(O)CBr

CC([OH2+])CBr: O, 187.5